## Computed heats of reaction (gas phase, 298.15 K, ±2 kJ/mol)

| reaction | type | ΔH (kJ/mol) | Gibbs energy of reaction (kJ/mol) |
| --- | --- | --- | --- |
| OC1CCCC(Cl)N1 -> ClC1CCC=CN1 + water (O) | loss of water | 49 | 0 |
| OC1CCCC(Cl)N1 + water (O) -> OC1CCCC(O)N1 + hydrogen chloride (Cl) | exchange of chlorine for hydroxyl | 24 | 25 |
| OC1CCCC(F)N1 -> O=C1CCCC(F)N1 + hydrogen ([H][H]) | loss of hydrogen from the alcohol | 19 | -20 |
| OC1CCCC(F)N1 + chlorine (ClCl) -> OC1NC(F)CCC1Cl + hydrogen chloride (Cl) | chlorination of a saturated carbon | -127 | -124 |
| OC1CCCC(S)N1 -> O=C1CCCC(S)N1 + hydrogen ([H][H]) | loss of hydrogen from the alcohol | 13 | -27 |
| OC1CCCC(S)N1 -> SC1CCC=CN1 + water (O) | loss of water | 42 | -7 |
| OC1CCCCN1 -> C1=CNCCC1 + water (O) | loss of water | 46 | -3 |
| OC1CCCCN1 + chlorine (ClCl) -> OC1(Cl)CCCCN1 + hydrogen chloride (Cl) | chlorination of a saturated carbon | -154 | -152 |